**Conformers, computed (isolated molecules, atoms numbered as in the SMILES, hydrogens last, machine-learned potential, ±0.4 kJ/mol)**

**CO[C@@H]1C[C@](C=O)(NN)C[C@@H](C#Cc2cnc(O)[nH]2)[C@@H]1Br**

conformer	shape	relative energy (kJ/mol)
1	C1-O2-C3-C4 -174°; C4-C5-C6-O7 162°; C4-C5-N8-N9 -168°; C5-N8-N9-H30 -81°; N16-C17-O18-H36 0°; O2 on C3 equatorial; C6 on C5 axial; N8 on C5 equatorial; C12 on C11 axial; Br21 on C20 axial; hydrogen bond N19-H···O7 2.11 Å	0.00
2	C1-O2-C3-C4 -171°; C4-C5-C6-O7 5°; C4-C5-N8-N9 59°; C5-N8-N9-H30 -86°; N16-C17-O18-H36 -1°; O2 on C3 equatorial; C6 on C5 axial; N8 on C5 equatorial; C12 on C11 axial; Br21 on C20 axial	7.58
3	C1-O2-C3-C4 -175°; C4-C5-C6-O7 -96°; C4-C5-N8-N9 175°; C5-N8-N9-H30 -88°; N16-C17-O18-H36 0°; O2 on C3 equatorial; C6 on C5 axial; N8 on C5 equatorial; C12 on C11 axial; Br21 on C20 axial	9.54
4	C1-O2-C3-C4 -172°; C4-C5-C6-O7 -23°; C4-C5-N8-N9 173°; C5-N8-N9-H30 -97°; N16-C17-O18-H36 -1°; O2 on C3 equatorial; C6 on C5 axial; N8 on C5 equatorial; C12 on C11 axial; Br21 on C20 axial	10.49
5	C1-O2-C3-C4 -89°; C4-C5-C6-O7 15°; C4-C5-N8-N9 59°; C5-N8-N9-H30 87°; N16-C17-O18-H36 0°; O2 on C3 axial; C6 on C5 equatorial; N8 on C5 axial; C12 on C11 equatorial; Br21 on C20 equatorial; hydrogen bond N8-H···O2 2.24 Å	11.68

**CO[C@@H]1C[C@](C=O)(NN)C[C@@H](C#Cc2cnc(O)[nH]2)[C@H]1Br**

conformer	shape	relative energy (kJ/mol)
1	C1-O2-C3-C4 -94°; C4-C5-C6-O7 -15°; C4-C5-N8-N9 48°; C5-N8-N9-H30 -34°; N16-C17-O18-H36 0°; O2 on C3 equatorial; C6 on C5 axial; N8 on C5 equatorial; C12 on C11 axial; Br21 on C20 equatorial; hydrogen bond N19-H···O7 2.07 Å	0.00
2	C1-O2-C3-C4 -96°; C4-C5-C6-O7 -16°; C4-C5-N8-N9 -63°; C5-N8-N9-H30 -149°; N16-C17-O18-H36 0°; O2 on C3 equatorial; C6 on C5 axial; N8 on C5 equatorial; C12 on C11 axial; Br21 on C20 equatorial; hydrogen bond N19-H···O7 2.07 Å	0.47
3	C1-O2-C3-C4 -155°; C4-C5-C6-O7 -100°; C4-C5-N8-N9 170°; C5-N8-N9-H30 -86°; N16-C17-O18-H36 0°; O2 on C3 axial; C6 on C5 equatorial; N8 on C5 axial; C12 on C11 equatorial; Br21 on C20 axial	6.58
4	C1-O2-C3-C4 -88°; C4-C5-C6-O7 -8°; C4-C5-N8-N9 -67°; C5-N8-N9-H30 144°; N16-C17-O18-H36 -1°; O2 on C3 equatorial; C6 on C5 axial; N8 on C5 equatorial; C12 on C11 axial; Br21 on C20 equatorial; hydrogen bond N19-H···O7 2.07 Å	9.96
5	C1-O2-C3-C4 -68°; C4-C5-C6-O7 152°; C4-C5-N8-N9 175°; C5-N8-N9-H30 -29°; N16-C17-O18-H36 0°; O2 on C3 axial; C6 on C5 equatorial; N8 on C5 axial; C12 on C11 equatorial; Br21 on C20 axial	18.79

**COCCC(CC(=O)O)(OC)OC**

conformer	shape	relative energy (kJ/mol)
1	C1-O2-C3-C4 174°; O2-C3-C4-C5 -67°; C3-C4-C5-C6 -59°; C4-C5-C6-C7 67°; C5-C6-C7-O8 -142°; hydrogen bond O9-H···O12 1.78 Å	0.00
2	C1-O2-C3-C4 179°; O2-C3-C4-C5 -73°; C3-C4-C5-C6 55°; C4-C5-C6-C7 50°; C5-C6-C7-O8 14°	4.20
3	C1-O2-C3-C4 -180°; O2-C3-C4-C5 72°; C3-C4-C5-C6 -63°; C4-C5-C6-C7 -146°; C5-C6-C7-O8 -84°	10.64
4	C1-O2-C3-C4 76°; O2-C3-C4-C5 166°; C3-C4-C5-C6 68°; C4-C5-C6-C7 -64°; C5-C6-C7-O8 133°; hydrogen bond O9-H···O10 1.81 Å	12.10
5	C1-O2-C3-C4 179°; O2-C3-C4-C5 177°; C3-C4-C5-C6 -71°; C4-C5-C6-C7 143°; C5-C6-C7-O8 85°	12.59

**CC(C)(C)c1ccc(/C=N/O)c(OC(F)(F)F)c1**

conformer	shape	relative energy (kJ/mol)
1	C1-C2-C5-C6 -180°; C7-C8-C9-N10 2°; C9-N10-O11-H31 -180°; C8-C12-O13-C14 101°; C12-O13-C14-F15 -57°	0.00
2	C1-C2-C5-C6 -3°; C7-C8-C9-N10 -4°; C9-N10-O11-H31 -180°; C8-C12-O13-C14 -101°; C12-O13-C14-F15 176°	0.62
3	C1-C2-C5-C6 0°; C7-C8-C9-N10 176°; C9-N10-O11-H31 179°; C8-C12-O13-C14 101°; C12-O13-C14-F15 72°	9.87
4	C1-C2-C5-C6 180°; C7-C8-C9-N10 -180°; C9-N10-O11-H31 180°; C8-C12-O13-C14 -178°; C12-O13-C14-F15 179°	14.75

**CC(C)(C)c1ccc(/C=N\O)c(OC(F)(F)F)c1**

conformer	shape	relative energy (kJ/mol)
1	C1-C2-C5-C6 59°; C7-C8-C9-N10 -17°; C9-N10-O11-H31 -178°; C8-C12-O13-C14 -100°; C12-O13-C14-F15 56°	0.00
2	C1-C2-C5-C6 3°; C7-C8-C9-N10 19°; C9-N10-O11-H31 177°; C8-C12-O13-C14 101°; C12-O13-C14-F15 65°	0.09
3	C1-C2-C5-C6 122°; C7-C8-C9-N10 19°; C9-N10-O11-H31 178°; C8-C12-O13-C14 -172°; C12-O13-C14-F15 175°	2.80

**CC(=O)O/N=C/O**

conformer	shape	relative energy (kJ/mol)
1	C1-C2-O4-N5 180°; C2-O4-N5-C6 180°; N5-C6-O7-H12 0°	0.00
2	C1-C2-O4-N5 0°; C2-O4-N5-C6 -180°; N5-C6-O7-H12 0°	2.70
3	C1-C2-O4-N5 0°; C2-O4-N5-C6 179°; N5-C6-O7-H12 180°	17.40
4	C1-C2-O4-N5 -180°; C2-O4-N5-C6 180°; N5-C6-O7-H12 -179°	20.43

12
CC(=O)O/N=C/O conformer 1, 0.00 kJ/mol
C -2.19 -0.73 -0.39
C -0.70 -0.92 -0.42
O -0.11 -1.88 -0.80
O -0.12 0.22 0.09
N 1.29 0.13 0.11
C 1.75 1.21 0.58
O 3.07 1.39 0.71
H -2.47 0.13 -0.99
H -2.53 -0.56 0.63
H -2.66 -1.63 -0.79
H 1.16 2.06 0.90
H 3.50 0.58 0.39

12
CC(=O)O/N=C/O conformer 2, 2.70 kJ/mol
C 1.17 1.33 0.59
C 1.52 -0.12 0.45
O 2.59 -0.60 0.70
O 0.55 -0.97 0.01
N -0.68 -0.34 -0.28
C -1.51 -1.22 -0.67
O -2.76 -0.89 -1.01
H 0.35 1.45 1.29
H 0.85 1.74 -0.36
H 2.05 1.85 0.95
H -1.28 -2.28 -0.76
H -2.85 0.06 -0.90

12
CC(=O)O/N=C/O conformer 3, 17.40 kJ/mol
C -1.65 -0.05 -1.11
C -1.57 0.18 0.36
O -2.50 0.37 1.09
O -0.33 0.17 0.95
N 0.73 -0.06 0.03
C 1.81 -0.03 0.69
O 2.96 -0.23 0.02
H -2.69 -0.01 -1.40
H -1.08 0.71 -1.64
H -1.22 -1.01 -1.37
H 1.85 0.15 1.76
H 3.69 -0.17 0.63

12
CC(=O)O/N=C/O conformer 4, 20.43 kJ/mol
C -1.61 -1.69 -0.39
C -0.29 -1.08 -0.74
O 0.47 -1.45 -1.58
O -0.09 0.01 0.08
N 1.14 0.66 -0.19
C 1.21 1.64 0.61
O 2.30 2.43 0.55
H -1.77 -2.57 -1.01
H -2.41 -0.97 -0.55
H -1.62 -1.98 0.66
H 0.44 1.88 1.34
H 2.24 3.11 1.22